Relaxed molecules: calculated positions (Å); atoms in the order of the SMILES, hydrogens last

24
C7H14O3
O 2.406 0.657 0.568
C 2.114 -0.291 1.582
C 0.629 -0.532 1.803
C -0.123 -1.143 0.621
C -0.252 -0.254 -0.618
C -1.039 -0.954 -1.712
O -2.370 -1.165 -1.250
C -0.901 1.069 -0.304
C -0.558 2.274 -1.055
O -0.057 2.085 0.275
H 1.726 1.341 0.596
H 2.566 0.022 2.528
H 2.600 -1.221 1.280
H 0.156 0.406 2.106
H 0.536 -1.208 2.656
H 0.375 -2.071 0.325
H -1.128 -1.420 0.946
H 0.743 -0.046 -1.015
H -1.045 -0.335 -2.615
H -0.558 -1.907 -1.949
H -2.862 -1.614 -1.937
H -1.881 1.022 0.156
H 0.195 2.208 -1.831
H -1.277 3.076 -1.152

Bonds of each atom but hydrogen, with their lengths:
O1: C2 1.419, H11 0.965
C2: O1 1.419, C3 1.521, H12 1.094, H13 1.092
C3: C2 1.521, C4 1.528, H14 1.093, H15 1.092
C4: C3 1.528, C5 1.530, H16 1.094, H17 1.092
C5: C4 1.530, C6 1.519, C8 1.507, H18 1.091
C6: C5 1.519, O7 1.425, H19 1.095, H20 1.093
O7: C6 1.425, H21 0.957
C8: C5 1.507, C9 1.461, O10 1.442, H22 1.084
C9: C8 1.461, O10 1.434, H23 1.083, H24 1.081
O10: C8 1.442, C9 1.434

C5 [C@@H]: H18, C6, C8 clockwise seen from C4

SMILES: OCCC[C@@H](CO)[C@@H]1CO1

22
C6H10F3NOSi
C 1.810 -1.678 0.041
C 1.072 -1.820 -1.060
C -0.175 -1.039 -1.369
Si -1.705 -2.157 -1.357
N -0.444 0.082 -0.483
C 0.379 1.192 -0.553
C 0.658 2.008 0.462
O 0.215 1.643 1.742
C -0.431 2.604 2.423
F -1.550 2.996 1.816
F -0.747 2.119 3.611
F 0.320 3.694 2.598
H 2.682 -2.293 0.205
H 1.572 -0.940 0.795
H 1.349 -2.568 -1.795
H -0.097 -0.642 -2.387
H -1.412 -3.411 -2.076
H -2.026 -2.455 0.053
H -2.838 -1.466 -1.996
H -0.677 -0.180 0.464
H 0.790 1.414 -1.527
H 1.256 2.899 0.392

Bonds of each atom but hydrogen, with their lengths:
C1: C2 1.333, H13 1.080, H14 1.082
C2: C1 1.333, C3 1.503, H15 1.085
C3: C2 1.503, Si4 1.895, N5 1.454, H16 1.095
Si4: C3 1.895, H17 1.475, H18 1.476, H19 1.473
N5: C3 1.454, C6 1.384, H20 1.010
C6: N5 1.384, C7 1.332, H21 1.080
C7: C6 1.332, O8 1.403, H22 1.075
O8: C7 1.403, C9 1.343
C9: O8 1.343, F10 1.332, F11 1.322, F12 1.335
F10: C9 1.332
F11: C9 1.322
F12: C9 1.335

Double bonds: C1=C2, C6=C7

C3 [C@@H]: H16, Si4, N5 clockwise seen from C2
C6=C7 Z: N5 and O8 on the same side

SMILES: C=C[C@@H]([SiH3])N/C=C\OC(F)(F)F

22
C7H10F3NO
C 0.676 2.159 -0.464
C 0.492 1.037 0.556
C 1.025 1.446 1.930
C -0.964 0.710 0.690
N -1.517 -0.434 0.655
C -0.772 -1.608 0.545
O -0.083 -2.046 1.435
C -1.014 -2.385 -0.739
C -0.228 -1.837 -1.901
F 1.085 -1.815 -1.647
F -0.412 -2.584 -2.993
F -0.587 -0.584 -2.211
H 1.729 2.422 -0.545
H 0.320 1.864 -1.449
H 0.131 3.051 -0.153
H 1.030 0.148 0.223
H 0.924 0.632 2.644
H 0.482 2.313 2.311
H 2.077 1.718 1.855
H -1.628 1.560 0.849
H -2.066 -2.351 -1.009
H -0.698 -3.414 -0.584

Bonds of each atom but hydrogen, with their lengths:
C1: C2 1.527, H13 1.088, H14 1.088, H15 1.091
C2: C1 1.527, C3 1.529, C4 1.498, H16 1.091
C3: C2 1.529, H17 1.087, H18 1.092, H19 1.089
C4: C2 1.498, N5 1.271, H20 1.090
N5: C4 1.271, C6 1.395
C6: N5 1.395, O7 1.208, C8 1.520
O7: C6 1.208
C8: C6 1.520, C9 1.506, H21 1.087, H22 1.088
C9: C8 1.506, F10 1.338, F11 1.336, F12 1.340
F10: C9 1.338
F11: C9 1.336
F12: C9 1.340

Double bonds: C4=N5, C6=O7

C4=N5 Z: C2 and C6 on the same side

SMILES: CC(C)/C=N\C(=O)CC(F)(F)F

25
C10H9F3O3
C 0.899 0.863 4.410
C 1.084 0.697 2.933
O 1.697 1.428 2.208
O 0.446 -0.434 2.511
C 0.508 -0.754 1.160
C 0.986 -2.011 0.828
C 1.004 -2.396 -0.509
C 0.556 -1.526 -1.492
C 0.075 -0.265 -1.145
C -0.429 0.666 -2.200
O -1.815 0.331 -2.444
C -2.413 1.078 -3.378
F -2.423 2.381 -3.068
F -1.821 0.980 -4.576
F -3.663 0.673 -3.501
C 0.047 0.123 0.190
H 1.410 1.762 4.735
H 1.297 -0.006 4.928
H -0.164 0.928 4.639
H 1.333 -2.669 1.610
H 1.374 -3.375 -0.778
H 0.574 -1.824 -2.531
H -0.370 1.702 -1.871
H 0.127 0.546 -3.128
H -0.320 1.100 0.472

Bonds of each atom but hydrogen, with their lengths:
C1: C2 1.498, H17 1.084, H18 1.087, H19 1.089
C2: C1 1.498, O3 1.198, O4 1.365
O3: C2 1.198
O4: C2 1.365, C5 1.390
C5: O4 1.390, C6 1.385, C16 1.387
C6: C5 1.385, C7 1.391, H20 1.079
C7: C6 1.391, C8 1.387, H21 1.081
C8: C7 1.387, C9 1.394, H22 1.081
C9: C8 1.394, C10 1.495, C16 1.391
C10: C9 1.495, O11 1.447, H23 1.089, H24 1.088
O11: C10 1.447, C12 1.337
C12: O11 1.337, F13 1.339, F14 1.340, F15 1.320
F13: C12 1.339
F14: C12 1.340
F15: C12 1.320
C16: C5 1.387, C9 1.391, H25 1.081

Double bond: C2=O3
Aromatic bonds: C5:C6, C5:C16, C6:C7, C7:C8, C8:C9, C9:C16

SMILES: CC(=O)Oc1cccc(COC(F)(F)F)c1

22
C8H11BFN
N -2.692 1.068 3.043
C -1.715 0.772 2.111
C -0.361 0.828 2.456
C 0.604 0.477 1.530
C 0.276 0.053 0.231
B 1.376 -0.333 -0.761
C 1.073 -0.825 -2.226
C 2.308 -1.159 -3.021
F 1.971 -1.599 -4.300
C -1.093 0.004 -0.090
C -2.072 0.352 0.821
H -2.405 1.649 3.811
H -3.592 1.315 2.674
H -0.078 1.145 3.452
H 1.648 0.527 1.812
H 2.514 -0.256 -0.388
H 0.422 -1.704 -2.183
H 0.495 -0.061 -2.754
H 2.882 -1.955 -2.550
H 2.952 -0.287 -3.142
H -1.396 -0.313 -1.080
H -3.118 0.301 0.550

Bonds of each atom but hydrogen, with their lengths:
N1: C2 1.382, H12 1.005, H13 1.004
C2: N1 1.382, C3 1.398, C11 1.403
C3: C2 1.398, C4 1.383, H14 1.083
C4: C3 1.383, C5 1.405, H15 1.083
C5: C4 1.405, B6 1.531, C10 1.407
B6: C5 1.531, C7 1.575, H16 1.200
C7: B6 1.575, C8 1.506, H17 1.095, H18 1.094
C8: C7 1.506, F9 1.394, H19 1.089, H20 1.091
F9: C8 1.394
C10: C5 1.407, C11 1.382, H21 1.083
C11: C2 1.403, C10 1.382, H22 1.082

Aromatic bonds: C2:C3, C2:C11, C3:C4, C4:C5, C5:C10, C10:C11

SMILES: Nc1ccc(BCCF)cc1

33
C14H17NS
N -3.119 -0.685 1.683
C -2.778 -0.329 0.315
C -1.314 0.067 0.061
C -1.093 0.348 -1.426
C 0.362 0.653 -1.789
C 1.295 -0.477 -1.441
C 2.253 -0.337 -0.440
C 3.092 -1.394 -0.100
C 2.980 -2.613 -0.759
C 2.031 -2.764 -1.765
C 1.197 -1.704 -2.101
C -0.901 1.217 0.928
C -0.004 1.218 1.962
C 0.131 2.487 2.592
C -0.671 3.434 2.028
S -1.590 2.788 0.733
H -2.888 0.079 2.305
H -2.567 -1.477 1.985
H -3.021 -1.176 -0.329
H -3.425 0.496 0.007
H -0.682 -0.778 0.352
H -1.436 -0.521 -1.994
H -1.723 1.189 -1.731
H 0.420 0.859 -2.859
H 0.683 1.559 -1.271
H 2.340 0.609 0.079
H 3.832 -1.265 0.678
H 3.631 -3.435 -0.498
H 1.941 -3.706 -2.288
H 0.464 -1.829 -2.888
H 0.546 0.332 2.249
H 0.791 2.685 3.424
H -0.775 4.470 2.300

Bonds of each atom but hydrogen, with their lengths:
N1: C2 1.454, H17 1.012, H18 1.012
C2: N1 1.454, C3 1.538, H19 1.091, H20 1.093
C3: C2 1.538, C4 1.529, C12 1.498, H21 1.095
C4: C3 1.529, C5 1.530, H22 1.093, H23 1.094
C5: C4 1.530, C6 1.506, H24 1.091, H25 1.092
C6: C5 1.506, C7 1.393, C11 1.397
C7: C6 1.393, C8 1.392, H26 1.083
C8: C7 1.392, C9 1.390, H27 1.081
C9: C8 1.390, C10 1.391, H28 1.081
C10: C9 1.391, C11 1.390, H29 1.081
C11: C6 1.397, C10 1.390, H30 1.083
C12: C3 1.498, C13 1.369, S16 1.726
C13: C12 1.369, C14 1.423, H31 1.082
C14: C13 1.423, C15 1.363, H32 1.080
C15: C14 1.363, S16 1.714, H33 1.076
S16: C12 1.726, C15 1.714

Aromatic bonds: C6:C7, C6:C11, C7:C8, C8:C9, C9:C10, C10:C11, C12:C13, C12:S16, C13:C14, C14:C15, C15:S16

C3 [C@@H]: H21, C4, C12 clockwise seen from C2

SMILES: NC[C@@H](CCc1ccccc1)c1cccs1

23
C9H10O4
O -3.033 -0.132 0.160
C -2.027 -0.727 -0.083
O -1.966 -2.078 -0.100
C -0.638 -2.517 -0.420
C 0.281 -1.340 -0.109
C 1.574 -1.404 -0.904
O 2.562 -0.508 -0.451
C -0.652 -0.163 -0.426
C -0.373 1.129 0.247
C -1.000 1.863 1.197
C -0.184 3.023 1.414
C 0.873 2.909 0.580
O 0.778 1.758 -0.150
H -0.605 -2.780 -1.479
H -0.428 -3.399 0.177
H 0.517 -1.330 0.957
H 1.348 -1.248 -1.967
H 2.007 -2.400 -0.806
H 2.191 0.379 -0.461
H -0.654 -0.007 -1.513
H -1.938 1.618 1.658
H -0.369 3.831 2.097
H 1.734 3.520 0.382

Bonds of each atom but hydrogen, with their lengths:
O1: C2 1.194
C2: O1 1.194, O3 1.352, C8 1.525
O3: C2 1.352, C4 1.435
C4: O3 1.435, C5 1.525, H14 1.092, H15 1.086
C5: C4 1.525, C6 1.519, C8 1.535, H16 1.092
C6: C5 1.519, O7 1.409, H17 1.098, H18 1.090
O7: C6 1.409, H19 0.962
C8: C2 1.525, C5 1.535, C9 1.483, H20 1.098
C9: C8 1.483, C10 1.354, O13 1.370
C10: C9 1.354, C11 1.435, H21 1.073
C11: C10 1.435, C12 1.351, H22 1.074
C12: C11 1.351, O13 1.366, H23 1.074
O13: C9 1.370, C12 1.366

Double bond: O1=C2
Aromatic bonds: C9:C10, C9:O13, C10:C11, C11:C12, C12:O13

C5 [C@@H]: H16, C6, C8 clockwise seen from C4

SMILES: O=C1OC[C@@H](CO)[C@@H]1c1ccco1

23
C8H11ClN2O
N 0.721 1.220 -1.280
C -0.358 0.279 -1.412
O -1.623 0.767 -0.984
C -0.445 -0.172 -2.865
Cl -0.913 1.188 -3.928
C -0.079 -0.958 -0.551
C 0.166 -0.622 0.892
C -0.885 -0.355 1.768
C -0.599 -0.034 3.088
N 0.637 0.040 3.589
C 1.638 -0.216 2.744
C 1.457 -0.545 1.405
H 0.760 1.572 -0.332
H 0.588 2.005 -1.905
H -1.867 1.491 -1.569
H 0.517 -0.531 -3.217
H -1.211 -0.932 -2.978
H 0.794 -1.465 -0.960
H -0.940 -1.622 -0.637
H -1.908 -0.388 1.423
H -1.404 0.176 3.781
H 2.638 -0.158 3.158
H 2.313 -0.739 0.773

Bonds of each atom but hydrogen, with their lengths:
N1: C2 1.438, H13 1.012, H14 1.012
C2: N1 1.438, O3 1.422, C4 1.524, C6 1.533
O3: C2 1.422, H15 0.962
C4: C2 1.524, Cl5 1.788, H16 1.085, H17 1.085
Cl5: C4 1.788
C6: C2 1.533, C7 1.502, H18 1.089, H19 1.091
C7: C6 1.502, C8 1.394, C12 1.391
C8: C7 1.394, C9 1.388, H20 1.080
C9: C8 1.388, N10 1.336, H21 1.083
N10: C9 1.336, C11 1.335
C11: N10 1.335, C12 1.391, H22 1.084
C12: C7 1.391, C11 1.391, H23 1.082

Aromatic bonds: C7:C8, C7:C12, C8:C9, C9:N10, N10:C11, C11:C12

SMILES: N[C@@](O)(CCl)Cc1ccncc1